Bond lengths and angles (calculated, gas phase, atoms numbered as in the SMILES, hydrogens last)

NNc1c(F)cnc2cc(C#Cn3ccnn3)c(C=O)cc12

bond	length (Å)
N1-N2	1.420
N2-C3	1.389
C3:C4	1.375
C4-F5	1.349
C4:C6	1.397
C6:N7	1.313
N7:C8	1.361
C8:C9	1.415
C9:C10	1.375
C10-C11	1.424
C11#C12	1.204
C12-N13	1.348
N13:C14	1.362
C14:C15	1.364
C15:N16	1.368
N16:N17	1.290
C10:C18	1.429
C18-C19	1.478
C19=O20	1.210
C18:C21	1.374
C21:C22	1.414
C22:C3	1.426
C22:C8	1.420
N17:N13	1.367

angle	value (degrees)
N1-N2-C3	116.4
N2-C3-C4	119.2
N2-C3-C22	125.0
C4-C3-C22	115.6
C3-C4-F5	118.8
C3-C4-C6	122.6
F5-C4-C6	118.6
C4-C6-N7	122.9
C6-N7-C8	116.8
N7-C8-C9	116.5
N7-C8-C22	124.0
C9-C8-C22	119.5
C8-C9-C10	121.7
C9-C10-C11	119.6

NNc1c(F)cnc2ncc(O)nc12

bond	length (Å)
N1-N2	1.414
N2-C3	1.372
C3:C4	1.379
C4-F5	1.347
C4:C6	1.399
C6:N7	1.316
N7:C8	1.352
C8:N9	1.367
N9:C10	1.301
C10:C11	1.427
C11-O12	1.342
C11:N13	1.298
N13:C14	1.365
C14:C3	1.424
C14:C8	1.408

angle	value (degrees)
N1-N2-C3	121.4
N2-C3-C4	126.0
N2-C3-C14	119.4
C4-C3-C14	114.5
C3-C4-F5	120.6
C3-C4-C6	121.7
F5-C4-C6	117.6
C4-C6-N7	124.1
C6-N7-C8	116.2
N7-C8-N9	116.5
N7-C8-C14	123.4
N9-C8-C14	120.1
C8-N9-C10	117.3
N9-C10-C11	121.8